Reaction enthalpies from bond strengths (computed, isolated molecules, 298.15 K, bond dissociation enthalpies in kcal/mol, from a machine-learned potential, ±0.6 kcal/mol)

CSCC(=O)C=CCC1CC1 + OO → CSCC(=O)C=CO + OCC1CC1; broken C-C in CSCC(=O)C=CCC1CC1 99.3, O-O in OO 50.1; formed C-O in CSCC(=O)C=CO 119.5, C-O in OCC1CC1 91.9; ΔH 149.4 - 211.4 = -62.0 kcal/mol